Computed positions (Å), relaxed molecules. Atoms in the order of the SMILES, hydrogens last

CC#C/C=C\[C@H](O)NC(C)=O

Double bonds: C4=C5, C9=O11
Triple bond: C2#C3

Angles: C1–C2–C3 179°, C2–C3–C4 180°, C3–C4–C5 123°, C4–C5–C6 123°, C5–C6–O7 108°, C5–C6–N8 110°, O7–C6–N8 111°, C6–N8–C9 119°, N8–C9–C10 117°, N8–C9–O11 121°, C10–C9–O11 122°

| atom | x (Å) | y (Å) | z (Å) |
| --- | --- | --- | --- |
| C1 | 0.888 | 2.587 | -2.347 |
| C2 | 0.360 | 2.369 | -1.005 |
| C3 | -0.089 | 2.183 | 0.102 |
| C4 | -0.623 | 1.959 | 1.404 |
| C5 | -1.182 | 0.802 | 1.784 |
| C6 | -1.296 | -0.393 | 0.890 |
| O7 | -2.220 | -1.275 | 1.467 |
| N8 | 0.009 | -1.019 | 0.734 |
| C9 | 0.131 | -2.105 | -0.062 |
| C10 | 1.515 | -2.674 | -0.227 |
| O11 | -0.845 | -2.593 | -0.621 |
| H12 | 1.469 | 1.727 | -2.676 |
| H13 | 0.075 | 2.737 | -3.056 |
| H14 | 1.530 | 3.466 | -2.372 |
| H15 | -0.568 | 2.778 | 2.109 |
| H16 | -1.580 | 0.683 | 2.782 |
| H17 | -1.630 | -0.099 | -0.108 |
| H18 | -2.294 | -2.007 | 0.843 |
| H19 | 0.803 | -0.643 | 1.220 |
| H20 | 1.812 | -2.556 | -1.267 |
| H21 | 1.484 | -3.737 | -0.006 |
| H22 | 2.250 | -2.189 | 0.412 |

C/C(=C\c1ccc(N)cc1)c1ccccc1

Double bond: C2=C3
Aromatic bonds: C4:C5, C4:C10, C5:C6, C6:C7, C7:C9, C9:C10, C11:C12, C11:C16, C12:C13, C13:C14, C14:C15, C15:C16

Angles: C1–C2–C3 124°, C1–C2–C11 117°, C3–C2–C11 120°, C2–C3–C4 128°, C3–C4–C5 124°, C3–C4–C10 119°, C5–C4–C10 117°, C4–C5–C6 121°, C5–C6–C7 121°, C6–C7–N8 121°, C6–C7–C9 118°, N8–C7–C9 121°, C7–C9–C10 120°, C4–C10–C9 122°, C2–C11–C12 120°, C2–C11–C16 122°, C12–C11–C16 118°, C11–C12–C13 121°, C12–C13–C14 120°, C13–C14–C15 119°, C14–C15–C16 120°, C11–C16–C15 121°

| atom | x (Å) | y (Å) | z (Å) |
| --- | --- | --- | --- |
| C1 | 0.689 | -1.288 | -1.368 |
| C2 | 0.339 | -0.962 | 0.058 |
| C3 | -0.186 | 0.216 | 0.445 |
| C4 | -0.493 | 1.390 | -0.381 |
| C5 | 0.319 | 1.835 | -1.429 |
| C6 | -0.006 | 2.966 | -2.165 |
| C7 | -1.159 | 3.697 | -1.877 |
| N8 | -1.523 | 4.796 | -2.658 |
| C9 | -1.969 | 3.273 | -0.822 |
| C10 | -1.631 | 2.149 | -0.086 |
| C11 | 0.591 | -2.025 | 1.061 |
| C12 | 1.647 | -2.925 | 0.882 |
| C13 | 1.914 | -3.914 | 1.823 |
| C14 | 1.121 | -4.037 | 2.956 |
| C15 | 0.054 | -3.161 | 3.138 |
| C16 | -0.208 | -2.171 | 2.201 |
| H17 | 1.753 | -1.153 | -1.568 |
| H18 | 0.139 | -0.654 | -2.059 |
| H19 | 0.450 | -2.329 | -1.583 |
| H20 | -0.430 | 0.332 | 1.496 |
| H21 | 1.237 | 1.312 | -1.655 |
| H22 | 0.646 | 3.291 | -2.967 |
| H23 | -2.105 | 5.465 | -2.183 |
| H24 | -0.753 | 5.247 | -3.122 |
| H25 | -2.866 | 3.830 | -0.579 |
| H26 | -2.268 | 1.844 | 0.735 |
| H27 | 2.277 | -2.845 | 0.008 |
| H28 | 2.743 | -4.591 | 1.666 |
| H29 | 1.322 | -4.808 | 3.684 |
| H30 | -0.584 | -3.258 | 4.005 |
| H31 | -1.059 | -1.519 | 2.341 |

OB(O)/C=C\C=C\CF

Double bonds: C4=C5, C6=C7

Angles: O1–B2–O3 117°, O1–B2–C4 121°, O3–B2–C4 122°, B2–C4–C5 128°, C4–C5–C6 126°, C5–C6–C7 122°, C6–C7–C8 123°, C7–C8–F9 110°

| atom | x (Å) | y (Å) | z (Å) |
| --- | --- | --- | --- |
| O1 | 0.035 | -1.458 | 3.527 |
| B2 | 0.012 | -1.039 | 2.223 |
| O3 | -0.267 | -1.982 | 1.279 |
| C4 | 0.293 | 0.446 | 1.846 |
| C5 | 0.284 | 1.008 | 0.620 |
| C6 | 0.010 | 0.329 | -0.635 |
| C7 | 0.000 | 0.980 | -1.807 |
| C8 | -0.313 | 0.316 | -3.099 |
| F9 | 0.731 | 0.511 | -4.000 |
| H10 | 0.231 | -0.759 | 4.148 |
| H11 | -0.408 | -2.841 | 1.684 |
| H12 | 0.524 | 1.125 | 2.663 |
| H13 | 0.499 | 2.069 | 0.529 |
| H14 | -0.194 | -0.732 | -0.603 |
| H15 | 0.213 | 2.043 | -1.846 |
| H16 | -0.446 | -0.757 | -2.967 |
| H17 | -1.207 | 0.737 | -3.560 |

CC(C)(C)[C@H](CC=O)CC(=O)O

Double bonds: C7=O8, C10=O11

Angles: C1–C2–C3 107°, C1–C2–C4 109°, C1–C2–C5 109°, C3–C2–C4 109°, C3–C2–C5 110°, C4–C2–C5 112°, C2–C5–C6 113°, C2–C5–C9 112°, C6–C5–C9 110°, C5–C6–C7 114°, C6–C7–O8 125°, C5–C9–C10 111°, C9–C10–O11 125°, C9–C10–O12 112°, O11–C10–O12 123°

| atom | x (Å) | y (Å) | z (Å) |
| --- | --- | --- | --- |
| C1 | 1.615 | 1.349 | -1.100 |
| C2 | 0.458 | 1.207 | -0.110 |
| C3 | 0.927 | 1.784 | 1.227 |
| C4 | -0.736 | 2.020 | -0.610 |
| C5 | 0.111 | -0.297 | 0.047 |
| C6 | -0.461 | -0.913 | -1.231 |
| C7 | -0.102 | -2.362 | -1.438 |
| O8 | 0.765 | -2.946 | -0.835 |
| C9 | -0.847 | -0.555 | 1.227 |
| C10 | -1.157 | -2.017 | 1.366 |
| O11 | -2.026 | -2.604 | 0.767 |
| O12 | -0.326 | -2.634 | 2.222 |
| H13 | 1.354 | 1.004 | -2.101 |
| H14 | 2.484 | 0.782 | -0.764 |
| H15 | 1.906 | 2.396 | -1.186 |
| H16 | 1.336 | 2.782 | 1.076 |
| H17 | 1.708 | 1.163 | 1.669 |
| H18 | 0.111 | 1.871 | 1.944 |
| H19 | -1.071 | 1.685 | -1.591 |
| H20 | -1.581 | 1.961 | 0.076 |
| H21 | -0.457 | 3.071 | -0.697 |
| H22 | 1.048 | -0.815 | 0.269 |
| H23 | -1.551 | -0.834 | -1.268 |
| H24 | -0.095 | -0.400 | -2.125 |
| H25 | -0.677 | -2.877 | -2.226 |
| H26 | -0.403 | -0.208 | 2.155 |
| H27 | -1.792 | -0.039 | 1.060 |
| H28 | -0.535 | -3.576 | 2.177 |

C[S@](=O)[C@H]1N[C@@H]1CF

Double bond: S2=O3

Angles: C1–S2–O3 106°, C1–S2–C4 96°, O3–S2–C4 104°, S2–C4–N5 116°, S2–C4–C6 115°, N5–C4–C6 60°, C4–N5–C6 60°, C4–C6–N5 59°, C4–C6–C7 120°, N5–C6–C7 115°, C6–C7–F8 110°

| atom | x (Å) | y (Å) | z (Å) |
| --- | --- | --- | --- |
| C1 | 1.443 | 1.735 | -1.462 |
| S2 | 0.873 | 1.489 | 0.222 |
| O3 | 1.977 | 0.803 | 0.944 |
| C4 | -0.280 | 0.165 | -0.176 |
| N5 | 0.294 | -1.171 | -0.241 |
| C6 | -0.542 | -0.792 | 0.911 |
| C7 | -1.859 | -1.495 | 0.983 |
| F8 | -2.787 | -0.683 | 1.620 |
| H9 | 2.250 | 2.464 | -1.420 |
| H10 | 1.806 | 0.787 | -1.853 |
| H11 | 0.622 | 2.122 | -2.064 |
| H12 | -1.042 | 0.422 | -0.901 |
| H13 | 1.268 | -1.097 | 0.058 |
| H14 | -0.024 | -0.614 | 1.846 |
| H15 | -2.221 | -1.715 | -0.020 |
| H16 | -1.781 | -2.419 | 1.552 |

NCc1cccc(CN)c1

Aromatic bonds: C3:C4, C3:C10, C4:C5, C5:C6, C6:C7, C7:C10

Angles: N1–C2–C3 115°, C2–C3–C4 121°, C2–C3–C10 121°, C4–C3–C10 119°, C3–C4–C5 121°, C4–C5–C6 120°, C5–C6–C7 121°, C6–C7–C8 121°, C6–C7–C10 119°, C8–C7–C10 121°, C7–C8–N9 115°, C3–C10–C7 122°

| atom | x (Å) | y (Å) | z (Å) |
| --- | --- | --- | --- |
| N1 | -0.527 | -2.231 | 2.588 |
| C2 | -0.783 | -2.217 | 1.145 |
| C3 | -0.030 | -1.156 | 0.383 |
| C4 | 1.249 | -1.410 | -0.110 |
| C5 | 1.974 | -0.406 | -0.744 |
| C6 | 1.421 | 0.860 | -0.895 |
| C7 | 0.138 | 1.134 | -0.425 |
| C8 | -0.496 | 2.481 | -0.664 |
| N9 | -1.243 | 2.590 | -1.920 |
| C10 | -0.570 | 0.119 | 0.215 |
| H11 | -0.774 | -1.331 | 2.982 |
| H12 | 0.466 | -2.342 | 2.751 |
| H13 | -0.527 | -3.200 | 0.752 |
| H14 | -1.855 | -2.083 | 1.000 |
| H15 | 1.680 | -2.397 | 0.004 |
| H16 | 2.967 | -0.611 | -1.117 |
| H17 | 1.988 | 1.642 | -1.386 |
| H18 | 0.274 | 3.253 | -0.668 |
| H19 | -1.181 | 2.717 | 0.151 |
| H20 | -0.630 | 2.374 | -2.695 |
| H21 | -1.972 | 1.887 | -1.939 |
| H22 | -1.568 | 0.324 | 0.591 |